Bond dissociation enthalpies of CN(C)c1nc(S(C)(=O)=O)cs1 (computed, isolated molecules, 298.15 K, ±0.02 eV)

bond	radicals formed	bond dissociation enthalpy (eV)
C-N	[CH3] + C[N]c1nc(S(C)(=O)=O)cs1	3.138
C-S	CN(C)c1nc([S](=O)=O)cs1 + [CH3]	3.172
C-S	CN(C)c1n[c]cs1 + C[S](=O)=O	3.625
C-H	[CH2]N(C)c1nc(S(C)(=O)=O)cs1 + [H]	3.972
C-N	C[N]C + CS(=O)(=O)c1cs[c]n1	4.430
C-H	[CH2]S(=O)(=O)c1csc(N(C)C)n1 + [H]	4.540
C-H	CN(C)c1nc(S(C)(=O)=O)[c]s1 + [H]	5.246